**Bond lengths and angles, computed (gas phase, atoms numbered as in the SMILES, hydrogens last)**

C=C/N=C\C=C\CF:

bond	length (Å)
C1=C2	1.336
C2-N3	1.398
N3=C4	1.284
C4-C5	1.460
C5=C6	1.338
C6-C7	1.488
C7-F8	1.381

angle	value (degrees)
C1-C2-N3	119.6
C2-N3-C4	120.5
N3-C4-C5	129.5
C4-C5-C6	120.0
C5-C6-C7	124.7
C6-C7-F8	111.3

C=CO[C@@H](/C=C\CN)N(C)C:

bond	length (Å)
C1=C2	1.335
C2-O3	1.353
O3-C4	1.443
C4-C5	1.508
C5=C6	1.335
C6-C7	1.498
C7-N8	1.456
C4-N9	1.436
N9-C10	1.457
N9-C11	1.456

angle	value (degrees)
C1-C2-O3	128.2
C2-O3-C4	116.6
O3-C4-C5	108.5
O3-C4-N9	108.8
C5-C4-N9	112.8
C4-C5-C6	128.2
C5-C6-C7	130.4
C6-C7-N8	114.3
C4-N9-C10	113.9
C4-N9-C11	111.6
C10-N9-C11	111.2

O=C(N[C@@H]1NCC[C@H]1/C=C/n1cncn1)c1ccccc1S:

bond	length (Å)
O1=C2	1.227
C2-N3	1.353
N3-C4	1.444
C4-N5	1.457
N5-C6	1.476
C6-C7	1.554
C7-C8	1.529
C8-C9	1.488
C9=C10	1.332
C10-N11	1.404
N11:C12	1.349
C12:N13	1.317
N13:C14	1.361
C14:N15	1.320
C2-C16	1.496
C16:C17	1.396
C17:C18	1.388
C18:C19	1.390
C19:C20	1.388
C20:C21	1.396
C21-S22	1.767
C8-C4	1.544
N15:N11	1.354
C21:C16	1.403

angle	value (degrees)
O1-C2-N3	122.8
O1-C2-C16	122.8
N3-C2-C16	114.4
C2-N3-C4	123.9
N3-C4-N5	113.3
N3-C4-C8	114.5
N5-C4-C8	105.5
C4-N5-C6	104.4
N5-C6-C7	107.8
C6-C7-C8	104.2
C7-C8-C9	116.5
C7-C8-C4	100.5
C9-C8-C4	113.3
C8-C9-C10	121.2

C#Cc1ncccc1C(C)(C)C:

bond	length (Å)
C1#C2	1.206
C2-C3	1.440
C3:N4	1.344
N4:C5	1.329
C5:C6	1.386
C6:C7	1.387
C7:C8	1.395
C8-C9	1.529
C9-C10	1.534
C9-C11	1.534
C9-C12	1.530
C8:C3	1.413

angle	value (degrees)
C1-C2-C3	176.8
C2-C3-N4	112.8
C2-C3-C8	123.2
N4-C3-C8	124.0
C3-N4-C5	118.4
N4-C5-C6	122.8
C5-C6-C7	118.4
C6-C7-C8	121.0
C7-C8-C9	121.2
C7-C8-C3	115.5
C9-C8-C3	123.3
C8-C9-C10	110.1
C8-C9-C11	110.1
C8-C9-C12	111.5

COCC/N=C(\C)OC:

bond	length (Å)
C1-O2	1.408
O2-C3	1.412
C3-C4	1.512
C4-N5	1.448
N5=C6	1.267
C6-C7	1.501
C6-O8	1.351
O8-C9	1.424

angle	value (degrees)
C1-O2-C3	111.6
O2-C3-C4	108.8
C3-C4-N5	110.9
C4-N5-C6	118.6
N5-C6-C7	128.9
N5-C6-O8	120.2
C7-C6-O8	110.9
C6-O8-C9	115.6

CCC(=N)OCC1CCC1:

bond	length (Å)
C1-C2	1.527
C2-C3	1.503
C3=N4	1.271
C3-O5	1.345
O5-C6	1.433
C6-C7	1.505
C7-C8	1.546
C8-C9	1.545
C9-C10	1.545
C10-C7	1.545

angle	value (degrees)
C1-C2-C3	111.9
C2-C3-N4	128.3
C2-C3-O5	110.6
N4-C3-O5	121.0
C3-O5-C6	116.0
O5-C6-C7	108.1
C6-C7-C8	119.7
C6-C7-C10	119.8
C8-C7-C10	88.3
C7-C8-C9	88.1
C8-C9-C10	88.4
C9-C10-C7	88.1